# Bond dissociation enthalpy by substituent, computed (isolated molecules, 298.15 K, machine-learned potential, ±0.6 kcal/mol)

{"substituent": "hydroxymethyl", "molecule": "CC(=O)Nc1ccc2nc(CO)[nH]c2c1", "product": "CC(=O)Nc1[c]c2[nH]c(CO)nc2cc1 + [H]", "bond_dissociation_enthalpy_kcal_per_mol": 114.1}
{"substituent": "methoxy", "molecule": "COc1nc2ccc(NC(C)=O)cc2[nH]1", "product": "COc1nc2ccc(NC(C)=O)[c]c2[nH]1 + [H]", "bond_dissociation_enthalpy_kcal_per_mol": 114.1}
{"substituent": "fluoro", "molecule": "CC(=O)Nc1ccc2nc(F)[nH]c2c1", "product": "CC(=O)Nc1[c]c2[nH]c(F)nc2cc1 + [H]", "bond_dissociation_enthalpy_kcal_per_mol": 114.2}
{"substituent": "hydroxy", "molecule": "CC(=O)Nc1ccc2nc(O)[nH]c2c1", "product": "CC(=O)Nc1[c]c2[nH]c(O)nc2cc1 + [H]", "bond_dissociation_enthalpy_kcal_per_mol": 114.1}
{"substituent": "H", "molecule": "CC(=O)Nc1ccc2nc[nH]c2c1", "product": "CC(=O)Nc1[c]c2[nH]cnc2cc1 + [H]", "bond_dissociation_enthalpy_kcal_per_mol": 114.0}
{"substituent": "acetoxy", "molecule": "CC(=O)Nc1ccc2nc(OC(C)=O)[nH]c2c1", "product": "CC(=O)Nc1[c]c2[nH]c(OC(C)=O)nc2cc1 + [H]", "bond_dissociation_enthalpy_kcal_per_mol": 114.3}
{"substituent": "methylthio", "molecule": "CSc1nc2ccc(NC(C)=O)cc2[nH]1", "product": "CSc1nc2ccc(NC(C)=O)[c]c2[nH]1 + [H]", "bond_dissociation_enthalpy_kcal_per_mol": 114.1}
{"substituent": "carbamoyl", "molecule": "CC(=O)Nc1ccc2nc(C(N)=O)[nH]c2c1", "product": "CC(=O)Nc1[c]c2[nH]c(C(N)=O)nc2cc1 + [H]", "bond_dissociation_enthalpy_kcal_per_mol": 114.4}